**Conformers, computed (gas phase, atoms numbered as in the SMILES, hydrogens last, machine-learned potential, ±0.1 kcal/mol)**

CO/C(CCO)=N\CSC:

conformer: shape, energy above the lowest (kcal/mol)
1: C1-O2-C3-C4 5°; O2-C3-C4-C5 -174°; C3-C4-C5-O6 -63°; C4-C5-O6-H18 62°; C3-N7-C8-S9 84°; hydrogen bond O6-H···N7 2.07 Å, 0.00
2: C1-O2-C3-C4 1°; O2-C3-C4-C5 -173°; C3-C4-C5-O6 -62°; C4-C5-O6-H18 64°; C3-N7-C8-S9 -178°; hydrogen bond O6-H···N7 2.05 Å, 1.05
3: C1-O2-C3-C4 -5°; O2-C3-C4-C5 175°; C3-C4-C5-O6 63°; C4-C5-O6-H18 -64°; C3-N7-C8-S9 -90°; hydrogen bond O6-H···N7 2.08 Å, 2.22
4: C1-O2-C3-C4 0°; O2-C3-C4-C5 -176°; C3-C4-C5-O6 -64°; C4-C5-O6-H18 66°; C3-N7-C8-S9 -177°; hydrogen bond O6-H···N7 2.12 Å, 2.40

C#CCC(=O)SCCC=C:

1: C2-C3-C4-O5 -91°; C3-C4-S6-C7 -176°; C4-S6-C7-C8 79°; S6-C7-C8-C9 -178°; C7-C8-C9-C10 -115°, 0.00
2: C2-C3-C4-O5 -84°; C3-C4-S6-C7 -179°; C4-S6-C7-C8 -81°; S6-C7-C8-C9 179°; C7-C8-C9-C10 117°, 0.18
3: C2-C3-C4-O5 -1°; C3-C4-S6-C7 -179°; C4-S6-C7-C8 79°; S6-C7-C8-C9 -179°; C7-C8-C9-C10 -117°, 0.23
4: C2-C3-C4-O5 -106°; C3-C4-S6-C7 -177°; C4-S6-C7-C8 78°; S6-C7-C8-C9 66°; C7-C8-C9-C10 -113°, 0.27
5: C2-C3-C4-O5 -2°; C3-C4-S6-C7 -179°; C4-S6-C7-C8 79°; S6-C7-C8-C9 177°; C7-C8-C9-C10 113°, 0.37